Geometry and vibrations, computed (isolated molecules, Å, at the energy minimum)

C=C[C@@H](OC/C=C/c1ccc(OC)cc1)P(C)C, C15H21O2P

39
C=C[C@@H](OC/C=C/c1ccc(OC)cc1)P(C)C C15H21O2P
H -0.7679 1.2912 1.8547
C 1.6585 2.3674 1.8249
O 5.0693 2.8577 0.7471
C -0.4114 -0.6847 1.2994
C -2.6929 -0.6102 -0.6546
H 3.1786 3.8717 2.0741
H 0.9257 2.9036 2.4142
P -2.4359 -1.1422 -2.4226
C -0.0280 0.5828 1.4918
H 0.2982 -1.4304 0.9584
C 2.9142 2.9175 1.6421
H -1.8632 -2.0037 2.1627
H -2.0074 0.2384 -0.5268
H 5.7056 2.0622 -1.0606
C -4.1006 -0.1325 -0.4631
H 6.3008 1.2248 0.3948
H -4.3481 -2.6271 -2.2891
C 1.3153 1.1280 1.2707
C 3.8670 2.2399 0.8808
H 4.2580 0.4745 -0.2982
O -2.3508 -1.6470 0.2469
C -3.2718 -2.7732 -2.3673
C 6.0464 2.1960 -0.0327
C 2.2782 0.4708 0.5060
C -4.9961 -0.7257 0.3245
H 2.0400 -0.4741 0.0364
H -0.5574 -2.4032 -1.4779
H -3.0671 -3.3015 -3.2981
H -6.0021 -0.3417 0.4081
C -1.8168 -1.1569 1.4783
C 3.5446 1.0112 0.3076
H 6.9215 2.8367 -0.0222
H -0.0524 -0.8151 -2.1017
H -4.3762 0.7434 -1.0399
H -4.7352 -1.6060 0.8947
H -2.4478 -0.3552 1.8738
H -0.3787 -2.1332 -3.2279
H -2.9272 -3.3709 -1.5247
C -0.6867 -1.6829 -2.2848

Frequencies (harmonic, cm-1): 16, 21, 27, 59, 64, 74, 98, 104, 145, 171, 173, 192, 199, 211, 228, 251, 263, 269, 298, 328, 330, 360, 389, 401, 421, 467, 518, 540, 568, 592, 641, 647, 691, 727, 731, 773, 785, 819, 827, 838, 859, 864, 890, 908, 931, 939, 953, 973, 976, 981, 995, 1011, 1023, 1030, 1061, 1082, 1115, 1130, 1143, 1183, 1195, 1213, 1222, 1233, 1277, 1292, 1308, 1312, 1317, 1323, 1331, 1338, 1357, 1365, 1393, 1440, 1452, 1461, 1471, 1474, 1480, 1484, 1502, 1507, 1518, 1555, 1623, 1661, 1684, 1705, 2986, 3022, 3022, 3029, 3036, 3091, 3091, 3119, 3126, 3126, 3130, 3133, 3150, 3156, 3159, 3162, 3176, 3183, 3206, 3220, 3247
Zero-point energy: 205.0 kcal/mol
Entropy at 298.15 K (vibrations below 60 cm^-1 counted as 60): 614.6 J/(mol K)
Rotational constants (GHz): 0.793, 0.141, 0.129

C=C[C@@H](OC/C=C\c1ccc(OC)cc1)P(C)C, C15H21O2P

39
C=C[C@@H](OC/C=C\c1ccc(OC)cc1)P(C)C C15H21O2P
H -1.0866 4.6487 0.4741
O -1.3558 3.6248 2.2590
H -0.3376 -3.5414 1.5370
C -0.1079 -2.6318 0.9841
H 2.0435 -2.9393 -3.7702
C -0.5491 2.5535 2.0418
H -1.0108 -0.2180 -3.7672
C 1.6269 -2.7361 -2.7842
H -2.9673 0.5284 -0.5488
O -0.3204 -2.9561 -0.3909
H -0.0603 5.1877 1.8270
H -1.7156 1.4174 3.4234
C 0.9700 0.2126 1.7028
C -0.0278 -0.6831 -3.7182
C -1.0472 4.8107 1.5526
H -0.8049 -1.8512 1.2900
H 1.7404 -3.6278 -2.1711
H 0.6469 -0.0284 -3.1625
H 2.1506 1.3992 0.3665
H -1.1354 0.7518 -0.4156
H 2.1784 -1.9130 -2.3254
H 2.8516 -0.8526 1.4737
H -1.8031 5.5344 1.8373
H -2.6416 -1.7991 -1.2357
C -1.9760 0.1080 -0.6463
C -0.4473 -1.7853 -1.1974
H 0.3350 -1.0613 -0.9328
H 0.8321 3.4407 0.6390
C -1.7928 -1.1562 -1.0281
C 1.7764 -0.9987 1.4675
H -0.3733 -0.6408 3.1481
C -0.8729 1.3934 2.7473
H 0.3476 -0.7950 -4.7351
H 2.0475 -3.0100 1.0080
C -0.1223 0.2436 2.5789
C 1.3197 -2.2287 1.1956
C 1.2999 1.3906 1.0362
P -0.1605 -2.3469 -2.9475
C 0.5502 2.5553 1.1871

Frequencies (harmonic, cm-1): 18, 36, 41, 53, 79, 81, 101, 104, 143, 162, 177, 194, 203, 210, 245, 251, 265, 286, 301, 334, 345, 370, 385, 397, 425, 470, 500, 517, 574, 622, 652, 671, 690, 717, 730, 751, 776, 808, 827, 828, 838, 860, 877, 926, 951, 953, 956, 967, 968, 983, 999, 1006, 1024, 1030, 1071, 1082, 1099, 1128, 1152, 1183, 1195, 1211, 1217, 1242, 1263, 1291, 1306, 1312, 1316, 1327, 1334, 1336, 1343, 1379, 1438, 1451, 1458, 1465, 1466, 1474, 1480, 1480, 1506, 1507, 1517, 1554, 1618, 1659, 1681, 1693, 2986, 3020, 3021, 3023, 3058, 3089, 3108, 3110, 3111, 3132, 3133, 3137, 3137, 3154, 3159, 3163, 3173, 3187, 3207, 3220, 3228
Zero-point energy: 205.1 kcal/mol
Entropy at 298.15 K (vibrations below 60 cm^-1 counted as 60): 608.4 J/(mol K)
Rotational constants (GHz): 0.616, 0.216, 0.191

C=C[C@@H](OC/C=C\c1ccc(OC)cc1)SC, C14H18O2S

35
C=C[C@@H](OC/C=C\c1ccc(OC)cc1)SC C14H18O2S
H -1.6324 -0.6644 -3.3974
H -0.6826 3.4608 2.8571
C 0.6640 1.8920 -2.0180
C -0.3187 -0.3691 3.8766
H 1.0674 3.2948 3.1454
C -0.6503 -0.3295 -3.0425
C 0.2893 -0.2002 -4.1970
C -0.0985 -2.6520 0.8994
H 1.2369 1.1262 -1.5000
S -1.0170 1.3172 -2.3266
O -0.1340 -1.2315 -2.1064
C 0.1304 0.9878 1.9346
H -1.9316 -2.1902 -1.8250
H -0.4691 -2.4696 3.5409
C 1.4843 -0.7831 -4.2583
H 0.3473 -0.0759 0.0941
H -0.0630 0.4364 -4.9989
H 1.1668 2.1599 -2.9430
C -0.1059 0.8863 3.3021
O -0.1350 1.9407 4.1590
H -1.5523 -0.9440 -0.6222
H 0.0095 3.9230 4.4273
H -0.4111 -3.7871 -0.8163
C -0.3055 -1.5015 3.0851
H 0.3173 1.9426 1.4678
C -0.5101 -2.8070 -0.3671
H 2.1217 -0.6410 -5.1187
C 0.1364 -0.1633 1.1499
H 0.2656 -3.5357 1.4128
H 1.8366 -1.4128 -3.4552
C -0.0971 -1.4216 1.7007
C 0.0786 3.2228 3.6019
C -1.1288 -1.7519 -1.2222
H 0.5796 2.7701 -1.3818
H -0.4885 -0.4292 4.9419

Frequencies (harmonic, cm-1): 14, 29, 35, 63, 83, 100, 104, 122, 143, 147, 189, 222, 230, 252, 271, 277, 331, 336, 389, 396, 428, 460, 494, 517, 548, 576, 624, 644, 648, 725, 729, 761, 784, 788, 828, 838, 860, 950, 952, 963, 977, 980, 983, 988, 999, 1017, 1030, 1032, 1082, 1087, 1101, 1131, 1155, 1183, 1200, 1213, 1217, 1251, 1260, 1280, 1293, 1317, 1338, 1346, 1351, 1354, 1408, 1440, 1446, 1463, 1472, 1480, 1491, 1506, 1518, 1530, 1554, 1620, 1661, 1687, 1695, 3000, 3003, 3021, 3050, 3069, 3089, 3142, 3143, 3147, 3158, 3158, 3174, 3176, 3177, 3205, 3207, 3219, 3256
Zero-point energy: 182.1 kcal/mol
Entropy at 298.15 K (vibrations below 60 cm^-1 counted as 60): 574.4 J/(mol K)
Rotational constants (GHz): 0.650, 0.237, 0.188

C=C[C@@H](OC/C=C/c1ccccc1)C(=C)C, C15H18O

34
C=C[C@@H](OC/C=C/c1ccccc1)C(=C)C C15H18O
H -0.3476 -4.0018 1.7101
C -1.1885 -4.1034 1.0242
H 2.0179 -1.5775 1.4231
C 2.2329 3.8404 -1.9902
H -1.5626 -0.5650 2.8372
C 0.3137 3.4437 -0.0325
H 1.3721 -2.1704 -0.1020
C 1.4803 4.9200 -1.5338
H -3.2104 -1.3679 0.3804
H -3.3999 -0.4275 2.6163
H 2.6097 1.7424 -1.8473
H 1.6405 5.9067 -1.9442
H -0.0698 0.9584 0.7408
C -2.4357 -0.7084 2.2182
C 1.2851 -1.3692 0.6415
C 0.8207 1.0370 0.1260
C 2.0285 2.5716 -1.4682
H -1.1040 -4.4446 -1.6939
H -0.0760 5.5450 -0.1941
H -0.4377 3.2868 0.7307
H -0.9630 -2.6529 -2.1323
C -1.0887 -3.0907 -0.0743
O 0.0203 -1.4114 1.2665
C 1.5901 -0.0478 -0.0011
C 1.0696 2.3538 -0.4721
H -0.8889 -1.0253 -0.5462
H -2.0942 -3.9459 1.6108
C -2.3294 -1.2194 0.9941
C 0.5178 4.7163 -0.5532
H -1.1987 -5.1146 0.6237
C -1.0466 -3.4146 -1.3681
H 2.9761 3.9882 -2.7613
H 2.5073 -0.0136 -0.5791
C -1.0411 -1.6383 0.3501

Frequencies (harmonic, cm-1): 17, 21, 34, 53, 89, 104, 106, 157, 161, 175, 228, 234, 281, 294, 359, 403, 409, 411, 474, 498, 524, 561, 595, 627, 654, 698, 701, 740, 745, 818, 852, 855, 871, 926, 928, 935, 949, 956, 987, 992, 1000, 1009, 1015, 1018, 1026, 1040, 1051, 1059, 1077, 1099, 1137, 1161, 1173, 1200, 1227, 1292, 1301, 1306, 1320, 1323, 1327, 1340, 1363, 1371, 1412, 1412, 1446, 1456, 1482, 1483, 1496, 1502, 1533, 1626, 1651, 1690, 1703, 1710, 2998, 3005, 3039, 3065, 3105, 3132, 3136, 3151, 3153, 3155, 3167, 3173, 3179, 3189, 3197, 3208, 3225, 3253
Zero-point energy: 181.3 kcal/mol
Entropy at 298.15 K (vibrations below 60 cm^-1 counted as 60): 540.5 J/(mol K)
Rotational constants (GHz): 1.144, 0.227, 0.209

C=C[C@@H](OC/C=C/c1ccccc1)OC(F)(F)F, C13H13F3O2

31
C=C[C@@H](OC/C=C/c1ccccc1)OC(F)(F)F C13H13F3O2
C -1.0982 2.8944 0.0109
F -0.4881 -2.6038 0.9053
C 0.5051 -3.4121 0.4897
C -1.6642 3.9310 2.1135
C 3.7499 -1.4331 -0.5523
H -0.7590 2.9888 -1.0114
C 1.3903 -1.8939 -1.1086
C -2.0195 2.6895 2.6258
H -2.1866 0.5863 2.2326
H -2.3807 2.6043 3.6410
C -1.9120 1.5537 1.8318
O 0.8049 -1.4823 -2.2825
C 2.8554 -2.0357 -1.3286
C -0.6391 0.2533 -1.4096
H -1.7492 4.8171 2.7263
H -0.9161 -0.9529 -3.1587
O 0.8294 -3.2071 -0.7868
F 0.0930 -4.6601 0.6281
H -0.9417 4.9940 0.3928
F 1.5240 -3.2083 1.3318
H -0.0967 1.0822 -1.8501
C -1.4410 1.6366 0.5190
C -0.5555 -1.0474 -2.1367
H 3.1442 -2.6589 -2.1646
H -1.1405 -1.8175 -1.6311
H 1.1647 -1.2204 -0.2777
H -1.8040 -0.4701 0.1576
C -1.3139 0.4020 -0.2638
H 3.4421 -0.8167 0.2817
H 4.8096 -1.5420 -0.7269
C -1.2066 4.0291 0.8015

Frequencies (harmonic, cm-1): 20, 27, 28, 41, 64, 80, 93, 121, 129, 184, 242, 264, 268, 321, 354, 386, 409, 414, 434, 470, 495, 504, 573, 616, 622, 627, 632, 694, 703, 716, 763, 829, 853, 860, 877, 932, 940, 959, 989, 993, 999, 1004, 1008, 1012, 1016, 1026, 1051, 1098, 1121, 1157, 1174, 1177, 1201, 1206, 1234, 1269, 1276, 1308, 1314, 1326, 1331, 1352, 1367, 1371, 1397, 1417, 1478, 1485, 1509, 1533, 1627, 1651, 1705, 1706, 3055, 3060, 3118, 3147, 3151, 3161, 3173, 3182, 3190, 3191, 3199, 3210, 3247
Zero-point energy: 149.4 kcal/mol
Entropy at 298.15 K (vibrations below 60 cm^-1 counted as 60): 558.2 J/(mol K)
Rotational constants (GHz): 0.665, 0.206, 0.188

C=C[C@@H](OC/C=C\c1ccccc1)S(C)(=O)=O, C13H16O3S

33
C=C[C@@H](OC/C=C\c1ccccc1)S(C)(=O)=O C13H16O3S
H 2.9815 0.9754 -4.2604
H -0.0065 1.0133 0.7620
H 2.0783 -2.0639 1.6298
C 2.4596 1.0718 -3.3201
C 1.3551 -1.2721 1.4646
C -0.9962 2.6439 -2.7719
H 2.7766 -0.2609 0.3321
S -1.1599 0.9973 -2.1624
C 1.0344 1.0430 0.4523
H -1.0615 -2.7075 5.1128
H -2.0117 2.9935 -2.9413
C 0.0813 -2.0540 3.4223
H 2.8847 1.7076 -2.5580
H -0.4347 2.6225 -3.7009
H -0.4980 3.2454 -2.0180
H -3.2927 -1.0993 1.8281
C -2.3176 -1.9147 3.5607
H -1.2282 -0.7241 0.5891
H 0.4296 -0.5001 -1.3877
C -1.0964 -2.2657 4.1269
C -1.1699 -1.1434 1.5828
H 1.5249 1.8705 0.9638
O 1.1334 1.4016 -0.9374
C 0.0642 -1.4722 2.1503
H 0.8867 -0.2236 -3.8649
C 0.5551 0.4987 -1.8261
H -3.2363 -2.0811 4.1050
H 1.0302 -2.3322 3.8625
C -2.3493 -1.3615 2.2856
C 1.3231 0.4132 -3.1072
O -1.6643 0.1540 -3.2082
C 1.7695 -0.2283 0.7335
O -1.8449 1.0533 -0.8995

Frequencies (harmonic, cm-1): 20, 36, 46, 62, 68, 102, 125, 156, 168, 183, 210, 233, 274, 290, 320, 337, 353, 411, 428, 436, 457, 479, 520, 546, 594, 624, 633, 671, 713, 717, 749, 778, 823, 866, 876, 930, 943, 962, 971, 974, 990, 994, 1004, 1013, 1017, 1020, 1029, 1049, 1077, 1092, 1108, 1143, 1173, 1178, 1205, 1210, 1254, 1259, 1296, 1315, 1329, 1346, 1361, 1362, 1365, 1383, 1444, 1446, 1453, 1466, 1481, 1517, 1534, 1625, 1650, 1688, 1698, 3004, 3068, 3073, 3135, 3143, 3161, 3162, 3172, 3174, 3186, 3186, 3193, 3196, 3206, 3215, 3259
Zero-point energy: 167.5 kcal/mol
Entropy at 298.15 K (vibrations below 60 cm^-1 counted as 60): 555.3 J/(mol K)
Rotational constants (GHz): 0.792, 0.246, 0.206